## Reaction enthalpies from bond strengths (computed, isolated molecules, 298.15 K, bond dissociation enthalpies in kJ/mol, ±1.8 kJ/mol)

COCNC(=O)O + [H][H] → NC(=O)O + COC; broken N-C in COCNC(=O)O 408.7, H-H in [H][H] 435.4; formed N-H in NC(=O)O 475.7, C-H in COC 402.0; ΔH 844.1 - 877.7 = -33.6 kJ/mol